**Calculated heats of reaction (gas phase, 298.15 K, machine-learned potential, ±4 kJ/mol)**

reaction                                                                                                                           ΔH (kJ/mol)  Gibbs energy of reaction (kJ/mol)
C=CCc1ccnc(-c2ccc([N+](=O)[O-])cc2)n1 + nitric acid, O[N+](=O)[O-] → C=CCc1nc(-c2ccc([N+](=O)[O-])cc2)ncc1[N+](=O)[O-] + water, O  -100.9       -92.9
C=CCc1ccnc(-c2ccc([N+](=O)[O-])cc2)n1 + bromine, BrBr → O=[N+]([O-])c1ccc(-c2nccc(CC(Br)CBr)n2)cc1                                 -127.1       -73.5
Nc1ccc(CC(=O)c2ccccc2)cc1 + water, O → Nc1ccc(CC(O)(O)c2ccccc2)cc1                                                                 -21.5        27.3
Nc1ccc(CC(=O)c2ccccc2)cc1 + methane, C → acetophenone, CC(=O)c1ccccc1 + Cc1ccc(N)cc1                                               10.4         -5.0
CCC(C)c1cccc(C(=O)OC)c1 + water, O → CCC(C)c1cccc(C(=O)O)c1 + methanol, CO                                                         20.8         15.5
CCC(C)c1cccc(C(=O)OC)c1 + chlorine, ClCl → CCC(C)(Cl)c1cccc(C(=O)OC)c1 + hydrogen chloride, Cl                                     -128.2       -122.9
CC(=O)C[SiH2]Cc1ccc(C(F)(F)F)cc1 + water, O → CC(O)(O)C[SiH2]Cc1ccc(C(F)(F)F)cc1                                                   -15.0        37.0
CC(=O)C[SiH2]Cc1ccc(C(F)(F)F)cc1 + nitric acid, O[N+](=O)[O-] → CC(=O)C[SiH2]Cc1ccc(C(F)(F)F)c([N+](=O)[O-])c1 + water, O          -95.0        -86.5